**Electron affinities of radicals, calculated (isolated molecules, 298.15 K, from a machine-learned potential, ±0.5 kcal/mol)**

{"radical": "[NH]Cc1coc(C(F)(F)F)n1", "anion": "[NH-]Cc1coc(C(F)(F)F)n1", "electron_affinity_kcal_per_mol": 31.5}
{"radical": "NCOC(=O)[C](O)Cl", "anion": "NCOC(=O)[C-](O)Cl", "electron_affinity_kcal_per_mol": 40.5}
{"radical": "C#CCCC(=O)O[C](C=C)C(=O)OC", "anion": "C#CCCC(=O)O[C-](C=C)C(=O)OC", "electron_affinity_kcal_per_mol": 44.9}
{"radical": "OB(O)C1[N]C1c1ccncc1", "anion": "OB(O)C1[N-]C1c1ccncc1", "electron_affinity_kcal_per_mol": 47.6}
{"radical": "C#CC[CH]C(=O)OC(C=C)C(=O)OC", "anion": "C#CC[CH-]C(=O)OC(C=C)C(=O)OC", "electron_affinity_kcal_per_mol": 48.8}
{"radical": "N#Cc1ccc(C=CC=C[NH])cc1", "anion": "N#Cc1ccc(C=CC=C[NH-])cc1", "electron_affinity_kcal_per_mol": 53.0}
{"radical": "CS(=O)(=O)[CH]NC(=O)CC#N", "anion": "CS(=O)(=O)[CH-]NC(=O)CC#N", "electron_affinity_kcal_per_mol": 62.9}
{"radical": "[CH2]S(=O)(=O)CNC(=O)CC#N", "anion": "[CH2-]S(=O)(=O)CNC(=O)CC#N", "electron_affinity_kcal_per_mol": 66.0}
{"radical": "[C]#CCCC(=O)OC(C=C)C(=O)OC", "anion": "[C-]#CCCC(=O)OC(C=C)C(=O)OC", "electron_affinity_kcal_per_mol": 71.3}
{"radical": "CS(=O)(=O)CNC(=O)[CH]C#N", "anion": "CS(=O)(=O)CNC(=O)[CH-]C#N", "electron_affinity_kcal_per_mol": 75.5}
{"radical": "N#Cc1c([S])cccc1[N+](=O)[O-]", "anion": "N#Cc1c([S-])cccc1[N+](=O)[O-]", "electron_affinity_kcal_per_mol": 79.4}
{"radical": "[O]B(O)C1NC1c1ccncc1", "anion": "[O-]B(O)C1NC1c1ccncc1", "electron_affinity_kcal_per_mol": 83.7}
{"radical": "CS(=O)(=O)C[N]C(=O)CC#N", "anion": "CS(=O)(=O)C[N-]C(=O)CC#N", "electron_affinity_kcal_per_mol": 92.1}